Geometry (calculated, isolated molecules, Å, at the energy minimum)

CCOc1nnnc2c1C[C@@H]2C(=O)[C@@H]1CCCCO1, C13H17N3O3

Rotational constants (GHz): 0.655, 0.231, 0.208

36
C13H17N3O3
C 1.98 -1.06 -0.68
H 2.80 -1.51 -1.24
H -0.44 1.11 -4.80
C 1.56 0.99 -0.43
C 2.43 0.05 0.37
C 1.22 0.05 -1.38
C 0.37 0.49 -2.37
N 0.32 2.60 -1.35
C -1.08 0.06 4.02
H -1.83 0.66 -3.81
H -1.38 -0.35 4.98
H -1.54 1.19 1.51
N 1.14 2.24 -0.37
C -0.95 0.27 -4.32
N -0.05 1.76 -2.32
H -2.13 -0.30 0.75
H 0.46 -1.43 3.70
C -1.28 -0.83 -5.29
O -0.20 -0.37 1.33
H 0.65 1.25 2.27
H 1.34 -1.83 -0.26
H -1.79 -1.65 -4.79
C -2.03 -0.39 2.92
H -0.39 -1.21 -5.77
H -1.13 1.15 4.12
H 1.07 0.06 4.40
C 0.70 0.15 2.30
H -2.09 -1.48 2.90
H 3.49 0.26 0.31
C 2.09 -0.23 1.82
C 0.36 -0.34 3.69
C -1.53 0.09 1.57
H -3.04 -0.00 3.09
O -0.06 -0.31 -3.34
H -1.95 -0.44 -6.07
O 2.91 -0.71 2.57

c1cnc2c(c1)[C@@H]1CCNC[C@@H]1N2, C10H13N3

Rotational constants (GHz): 1.999, 0.584, 0.503

26
C10H13N3
H 1.67 1.16 -2.06
H 2.29 0.43 1.16
H -2.52 -1.76 0.92
H -0.29 1.09 -3.41
H 1.95 2.66 -0.29
N 1.30 -1.90 1.78
C 0.95 2.32 -0.57
H 0.88 -3.71 2.68
C 0.44 -2.88 2.13
C -0.78 0.48 -0.02
H -1.72 -0.22 -1.83
C -0.33 1.36 -2.35
C -0.61 -0.78 0.79
N 1.45 0.20 0.65
N 0.97 1.89 -1.96
C -1.46 -1.79 1.15
H -0.02 -0.65 -1.69
C -0.91 -2.88 1.85
H 0.28 3.18 -0.50
H -1.68 1.04 0.22
H -1.53 -3.70 2.17
C 0.75 -0.90 1.13
C 0.48 1.27 0.43
H -1.06 2.17 -2.25
C -0.74 0.15 -1.52
H 0.25 1.77 1.38